## Computed electron affinities of radicals (gas phase, 298.15 K, ±0.5 kcal/mol)

radical	anion	electron affinity (kcal/mol)
[CH2]C(=O)CS(=O)(=O)NCC(F)(F)F	[CH2-]C(=O)CS(=O)(=O)NCC(F)(F)F	71.8
CC(=O)[CH]S(=O)(=O)NCC(F)(F)F	CC(=O)[CH-]S(=O)(=O)NCC(F)(F)F	80.7
CC(=O)CS(=O)(=O)[N]CC(F)(F)F	CC(=O)CS(=O)(=O)[N-]CC(F)(F)F	88.0
[CH2]C(=O)CS(=O)(=O)NCC(N)=O	[CH2-]C(=O)CS(=O)(=O)NCC(N)=O	70.3
CC(=O)[CH]S(=O)(=O)NCC(N)=O	CC(=O)[CH-]S(=O)(=O)NCC(N)=O	79.7
CC(=O)CS(=O)(=O)[N]CC(N)=O	CC(=O)CS(=O)(=O)[N-]CC(N)=O	87.7
CC(=O)CS(=O)(=O)NCC([NH])=O	CC(=O)CS(=O)(=O)NCC([NH-])=O	86.0